Calculated positions (bohr), relaxed molecules. Atoms in the order of the SMILES, hydrogens last

CC(=O)N[C@@H]1COC(=O)[C@H]1CF

atom x y z
C1 -4.184 -2.012 -4.417
C2 -2.478 -0.055 -3.252
O3 -2.322 2.098 -4.051
N4 -1.084 -0.842 -1.228
C5 0.283 0.978 0.278
C6 2.250 2.494 -1.203
O7 4.125 3.192 0.651
C8 4.012 1.644 2.667
O9 5.371 1.830 4.462
C10 1.927 -0.287 2.261
C11 0.646 -1.014 4.693
F12 -1.171 -2.847 4.154
H13 -6.119 -1.622 -3.834
H14 -3.691 -3.928 -3.863
H15 -4.090 -1.831 -6.460
H16 -1.580 -2.463 -0.368
H17 -1.022 2.303 1.186
H18 3.133 1.328 -2.653
H19 1.514 4.209 -2.036
H20 2.815 -1.962 1.431
H21 1.982 -1.803 6.036
H22 -0.323 0.591 5.542

Oc1ccnc(-c2ccc(F)cc2)n1

atom x y z
O1 -4.765 2.529 -5.259
C2 -2.425 2.091 -4.394
C3 -0.361 2.752 -5.891
C4 1.970 2.236 -4.851
N5 2.277 1.176 -2.575
C6 0.170 0.621 -1.314
C7 0.438 -0.562 1.203
C8 2.835 -1.049 2.192
C9 3.104 -2.163 4.550
C10 0.948 -2.776 5.896
F11 1.195 -3.856 8.178
C12 -1.456 -2.319 4.975
C13 -1.697 -1.203 2.614
N14 -2.192 1.044 -2.144
H15 -5.909 1.955 -3.963
H16 -0.602 3.605 -7.724
H17 3.685 2.686 -5.873
H18 4.477 -0.547 1.093
H19 4.940 -2.559 5.348
H20 -3.084 -2.831 6.093
H21 -3.548 -0.825 1.844